## Isomers, computed (gas phase, 298.15 K)

### C9H18OS (±0.02 eV)

| isomer | enthalpy above the lowest of these (eV) |
| --- | --- |
| CC(C)CO[C@H]1CCCCS1 | 0.000 |
| CO[C@]1(C)CCCC[C@@H]1SC | 0.179 |

### C4H8O3Si (±0.008 eV)

| isomer | enthalpy above the lowest of these (eV) |
| --- | --- |
| O=C(O)[C@H](O)/C=C\[SiH3] | 0.036 |
| O=C(O)[C@H](O)/C=C/[SiH3] | 0.000 |

### C8H15N3O2Si (±0.03 eV)

| isomer | enthalpy above the lowest of these (eV) |
| --- | --- |
| C[Si](C)(C)CC(=O)c1noc(CN)n1 | 2.058 |
| CC(=O)Nc1ncoc1N[Si](C)(C)C | 0.000 |
| C=CC[Si](C)(C)COCc1nnon1 | 4.944 |
| CC(=O)n1ncnc1OC[Si](C)(C)C | 1.475 |
| C[Si](C)(C)[C@H](N)c1c[nH]nc1C(=O)O | 0.905 |
| Cc1nnc(O)c([Si](C)(C)C)c1NO | 3.153 |

### C10H20OS (±0.02 eV)

| isomer | enthalpy above the lowest of these (eV) |
| --- | --- |
| CC[C@]1(CO)CCSCC[C@@H]1C | 0.400 |
| CS[C@H]1CCC[C@H](C(C)(C)C)O1 | 0.000 |
| C[S@](=O)[C@@H]1CC[C@H](C(C)(C)C)C1 | 0.472 |
| CC(C)COC(=S)CC(C)(C)C | 0.074 |
| CC(C)[C@H]1SOC[C@@H]1C(C)(C)C | 0.599 |

### C10H11Cl (±0.02 eV)

| isomer | enthalpy above the lowest of these (eV) |
| --- | --- |
| Cc1cc(Cl)cc(C2CC2)c1 | 0.415 |
| Cl/C=C\CCc1ccccc1 | 0.291 |
| C/C(Cl)=C/c1ccc(C)cc1 | 0.000 |
| C=CCc1ccc(CCl)cc1 | 0.299 |
| Cc1ccc([C@H]2C[C@@H]2Cl)cc1 | 0.524 |

### C16H22F3N (±0.013 eV)

| isomer | enthalpy above the lowest of these (eV) |
| --- | --- |
| FC(F)(F)[C@]1(Cc2ccc[nH]2)CCC[C@H]2CCC[C@H]2C1 | 0.065 |
| FC(F)(F)[C@]1(Cc2ccc[nH]2)CCC[C@@H]2CCC[C@H]2C1 | 0.001 |
| FC(F)(F)[C@]1(Cc2ccc[nH]2)CCC[C@H]2CCC[C@@H]2C1 | 0.000 |
| FC(F)(F)[C@]1(Cc2ccc[nH]2)CCC[C@@H]2CCC[C@@H]2C1 | 0.027 |